## Geometry (computed, isolated molecules, Å, at the energy minimum)

### N#Cc1cc(Cl)c(OC#Cc2ccccc2)c(S(N)(=O)=O)c1, C15H9ClN2O3S

31
C15H9ClN2O3S
C 3.1449 2.8210 3.4735
C 0.8364 2.3175 2.8277
H -1.1015 0.3839 -3.0285
C -0.0898 1.4348 2.2970
S -1.7652 1.9745 2.0844
H 0.2892 -4.1022 -4.5735
O -0.6711 -0.7010 1.4119
H 3.5929 0.3314 2.6276
H -0.2823 -2.3518 -6.2264
H -0.9781 -0.1065 -5.4530
C -0.0796 -2.8452 -2.8804
N -2.6128 0.9009 2.9672
C -0.0152 -3.1204 -4.2399
C -0.7277 -0.8734 -4.7341
H -3.1700 1.3471 3.6794
C 0.2994 0.1653 1.8805
C -0.3370 -2.1361 -5.1689
C -0.5738 -0.9981 0.1292
H -3.0978 0.2158 2.4079
H 0.1728 -3.6036 -2.1532
C -0.5304 -1.2803 -1.0392
C 2.1687 1.9178 2.9359
N 3.9373 3.5461 3.9054
C -0.7972 -0.5928 -3.3764
Cl 2.0994 -1.8178 1.5508
O -1.8682 3.2345 2.7417
C -0.4711 -1.5779 -2.4384
O -2.0790 1.8085 0.7065
H 0.5173 3.2997 3.1426
C 1.6253 -0.2361 2.0111
C 2.5643 0.6445 2.5316

Rotational constants (GHz): 0.350, 0.138, 0.116

### O=[N+]([O-])[C@@H]1CCCCC[C@@H]1CCO, C9H17NO3

30
C9H17NO3
H -2.3099 -1.6636 1.3577
H 0.2980 -0.2163 -2.4149
C 1.3118 -0.2735 -2.0096
H 2.0140 1.6383 -2.6899
C -2.6353 -0.6218 1.3248
H 0.1816 2.1915 1.1205
O 1.2952 -1.2558 2.1118
H -3.9967 -0.9067 -0.0451
C -1.4631 0.3229 1.5032
H -1.8519 1.3396 1.5794
H 1.9235 -0.7342 -2.7861
H -0.6839 -1.7309 -0.3092
H -3.3471 -0.4659 2.1390
H -0.9678 0.1000 2.4520
C 1.0118 2.0136 -0.8388
H 2.2175 -0.9145 -0.1698
N 0.4508 -1.7832 1.4027
H 2.8555 1.0113 -1.2897
C 1.8641 1.1249 -1.7381
H 1.5619 2.9388 -0.6562
H 1.4821 -2.2213 -1.0784
C 0.1059 -1.1049 0.0988
H -1.0252 0.5187 -0.5521
O -0.1354 -2.8213 1.6779
C -0.4528 0.2998 0.3526
H 0.1002 2.2980 -1.3730
C 0.6064 1.3997 0.5006
C 1.3520 -1.1808 -0.7780
O -3.2413 -0.3284 0.0674
H 1.4779 1.0261 1.0405

Rotational constants (GHz): 0.971, 0.653, 0.513